Geometry, calculated (isolated molecules, Å, at the energy minimum):

22
C8H11NOS
H 0.01 1.85 1.94
N 3.02 1.49 -0.75
H 1.39 -2.44 -0.50
H -2.65 -1.16 -0.94
H -1.27 2.35 -0.04
C 0.71 -1.66 -0.15
H -0.31 0.13 1.83
C 1.09 0.84 0.40
H -0.41 -1.50 -1.99
C -1.36 1.34 0.38
H 2.01 2.86 0.42
C 2.04 1.84 0.06
C -1.73 -0.87 -0.44
O -1.49 0.49 -0.74
H 0.50 -1.88 0.90
C -0.13 1.03 1.23
C 1.42 -0.34 -0.23
H -1.87 -1.02 0.63
H -2.26 1.31 1.00
S 2.83 -0.09 -1.14
H -0.94 -2.79 -0.92
C -0.59 -1.75 -0.95

Structure: c1nsc2c1CCOCCC2